Bonds broken and formed (computed, isolated molecules, 298.15 K, bond dissociation enthalpies in kJ/mol, from a machine-learned potential, ±2 kJ/mol)

CS(=O)(=O)CC=CN + F (hydrogen fluoride) → NC=CF + CS(C)(=O)=O (dimethyl sulfone)
Broken: C-C in CS(=O)(=O)CC=CN 458.7, F-H in F (hydrogen fluoride) 570.3
Formed: C-F in NC=CF 519.6, C-H in CS(C)(=O)=O (dimethyl sulfone) 437.7
ΔH = 1029.0 - 957.3 = 71.7 kJ/mol